**Computed bond dissociation enthalpy by substituent (isolated molecules, 298.15 K, ±0.02 eV)**

| substituent | molecule | product | bond dissociation enthalpy (eV) |
| --- | --- | --- | --- |
| methylsulfonyl | CS(=O)(=O)CCCCC#N | CS(=O)(=O)C[CH]CCC#N + [H] | 4.240 |
| tert-butyl | CC(C)(C)CCCCC#N | CC(C)(C)C[CH]CCC#N + [H] | 4.256 |
| 2-hydroxyethyl | N#CCCCCCCO | N#CCC[CH]CCCO + [H] | 4.279 |
| chloro | N#CCCCCCl | N#CCC[CH]CCl + [H] | 4.289 |
| H | CCCCC#N | C[CH]CCC#N + [H] | 4.298 |
| allyl | C=CCCCCCC#N | C=CCC[CH]CCC#N + [H] | 4.308 |
| carboxy | N#CCCCCC(=O)O | N#CCC[CH]CC(=O)O + [H] | 4.315 |
| trifluoromethyl | N#CCCCCC(F)(F)F | N#CCC[CH]CC(F)(F)F + [H] | 4.332 |
| methoxycarbonyl | COC(=O)CCCCC#N | COC(=O)C[CH]CCC#N + [H] | 4.339 |
| carbamoyl | N#CCCCCC(N)=O | N#CCC[CH]CC(N)=O + [H] | 4.340 |
| cyano | N#CCCCCC#N | N#CC[CH]CCC#N + [H] | 4.358 |
| fluoro | N#CCCCCF | N#CCC[CH]CF + [H] | 4.362 |

| substituent | molecule | product | bond dissociation enthalpy (eV) |
| --- | --- | --- | --- |
| vinyl | C=CC(NC(=O)c1ccccc1)C(F)(F)F | C=C[C](NC(=O)c1ccccc1)C(F)(F)F + [H] | 3.720 |
| formyl | O=CC(NC(=O)c1ccccc1)C(F)(F)F | O=C[C](NC(=O)c1ccccc1)C(F)(F)F + [H] | 3.735 |
| acetyl | CC(=O)C(NC(=O)c1ccccc1)C(F)(F)F | CC(=O)[C](NC(=O)c1ccccc1)C(F)(F)F + [H] | 3.872 |
| ethynyl | C#CC(NC(=O)c1ccccc1)C(F)(F)F | C#C[C](NC(=O)c1ccccc1)C(F)(F)F + [H] | 3.888 |
| amino | NC(NC(=O)c1ccccc1)C(F)(F)F | N[C](NC(=O)c1ccccc1)C(F)(F)F + [H] | 3.946 |
| mercapto | O=C(NC(S)C(F)(F)F)c1ccccc1 | O=C(N[C](S)C(F)(F)F)c1ccccc1 + [H] | 3.973 |
| hydroxy | O=C(NC(O)C(F)(F)F)c1ccccc1 | O=C(N[C](O)C(F)(F)F)c1ccccc1 + [H] | 3.978 |
| carboxy | O=C(NC(C(=O)O)C(F)(F)F)c1ccccc1 | O=C(O)[C](NC(=O)c1ccccc1)C(F)(F)F + [H] | 3.983 |
| carbamoyl | NC(=O)C(NC(=O)c1ccccc1)C(F)(F)F | NC(=O)[C](NC(=O)c1ccccc1)C(F)(F)F + [H] | 3.986 |
| cyano | N#CC(NC(=O)c1ccccc1)C(F)(F)F | N#C[C](NC(=O)c1ccccc1)C(F)(F)F + [H] | 3.990 |
| methylthio | CSC(NC(=O)c1ccccc1)C(F)(F)F | CS[C](NC(=O)c1ccccc1)C(F)(F)F + [H] | 4.070 |
| hydroxymethyl | O=C(NC(CO)C(F)(F)F)c1ccccc1 | O=C(N[C](CO)C(F)(F)F)c1ccccc1 + [H] | 4.070 |
| H | O=C(NCC(F)(F)F)c1ccccc1 | O=C(N[CH]C(F)(F)F)c1ccccc1 + [H] | 4.088 |
| methoxycarbonyl | COC(=O)C(NC(=O)c1ccccc1)C(F)(F)F | COC(=O)[C](NC(=O)c1ccccc1)C(F)(F)F + [H] | 4.095 |
| dimethylamino | CN(C)C(NC(=O)c1ccccc1)C(F)(F)F | CN(C)[C](NC(=O)c1ccccc1)C(F)(F)F + [H] | 4.103 |
| methyl | CC(NC(=O)c1ccccc1)C(F)(F)F | C[C](NC(=O)c1ccccc1)C(F)(F)F + [H] | 4.118 |
| ethyl | CCC(NC(=O)c1ccccc1)C(F)(F)F | CC[C](NC(=O)c1ccccc1)C(F)(F)F + [H] | 4.126 |
| acetamido | CC(=O)NC(NC(=O)c1ccccc1)C(F)(F)F | CC(=O)N[C](NC(=O)c1ccccc1)C(F)(F)F + [H] | 4.134 |
| aminomethyl | NCC(NC(=O)c1ccccc1)C(F)(F)F | NC[C](NC(=O)c1ccccc1)C(F)(F)F + [H] | 4.154 |
| methylsulfonyl | CS(=O)(=O)C(NC(=O)c1ccccc1)C(F)(F)F | CS(=O)(=O)[C](NC(=O)c1ccccc1)C(F)(F)F + [H] | 4.165 |
| nitro | O=C(NC([N+](=O)[O-])C(F)(F)F)c1ccccc1 | O=C(N[C]([N+](=O)[O-])C(F)(F)F)c1ccccc1 + [H] | 4.188 |
| isopropyl | CC(C)C(NC(=O)c1ccccc1)C(F)(F)F | CC(C)[C](NC(=O)c1ccccc1)C(F)(F)F + [H] | 4.191 |
| cyclopropyl | O=C(NC(C1CC1)C(F)(F)F)c1ccccc1 | O=C(N[C](C1CC1)C(F)(F)F)c1ccccc1 + [H] | 4.274 |
| methoxy | COC(NC(=O)c1ccccc1)C(F)(F)F | CO[C](NC(=O)c1ccccc1)C(F)(F)F + [H] | 4.276 |
| bromo | O=C(NC(Br)C(F)(F)F)c1ccccc1 | O=C(N[C](Br)C(F)(F)F)c1ccccc1 + [H] | 4.288 |
| tert-butyl | CC(C)(C)C(NC(=O)c1ccccc1)C(F)(F)F | CC(C)(C)[C](NC(=O)c1ccccc1)C(F)(F)F + [H] | 4.307 |
| chloro | O=C(NC(Cl)C(F)(F)F)c1ccccc1 | O=C(N[C](Cl)C(F)(F)F)c1ccccc1 + [H] | 4.329 |
| trifluoromethyl | O=C(NC(C(F)(F)F)C(F)(F)F)c1ccccc1 | O=C(N[C](C(F)(F)F)C(F)(F)F)c1ccccc1 + [H] | 4.330 |
| acetoxy | CC(=O)OC(NC(=O)c1ccccc1)C(F)(F)F | CC(=O)O[C](NC(=O)c1ccccc1)C(F)(F)F + [H] | 4.363 |
| fluoro | O=C(NC(F)C(F)(F)F)c1ccccc1 | O=C(N[C](F)C(F)(F)F)c1ccccc1 + [H] | 4.517 |

| substituent | molecule | product | bond dissociation enthalpy (eV) |
| --- | --- | --- | --- |
| 4-cyanophenyl | N#Cc1ccc(COC(=S)CB(O)O)cc1 | N#Cc1ccc(COC(=S)[CH]B(O)O)cc1 + [H] | 3.790 |
| H | COC(=S)CB(O)O | COC(=S)[CH]B(O)O + [H] | 3.812 |
| chloro | OB(O)CC(=S)OCCl | OB(O)[CH]C(=S)OCCl + [H] | 3.817 |
| methylthio | CSCOC(=S)CB(O)O | CSCOC(=S)[CH]B(O)O + [H] | 3.834 |
| cyclobutyl | OB(O)CC(=S)OCC1CCC1 | OB(O)[CH]C(=S)OCC1CCC1 + [H] | 3.842 |
| formyl | O=CCOC(=S)CB(O)O | O=CCOC(=S)[CH]B(O)O + [H] | 3.915 |